Relaxed molecules, calculated positions (Å). Atoms in the order of the SMILES, hydrogens last

O=[N+]([O-])[C@@H]1CC[C@@H]([SiH3])C1

atom x y z
O1 0.932 -2.609 0.003
N2 1.148 -2.049 -1.062
O3 1.618 -2.587 -2.053
C4 0.806 -0.592 -1.155
C5 1.659 0.212 -0.155
C6 0.655 1.059 0.638
C7 -0.599 0.179 0.690
Si8 -2.154 1.067 1.232
C9 -0.659 -0.370 -0.742
H10 0.999 -0.339 -2.190
H11 2.160 -0.483 0.519
H12 2.420 0.802 -0.661
H13 0.439 1.985 0.098
H14 1.033 1.329 1.622
H15 -0.408 -0.657 1.369
H16 -3.313 0.152 1.212
H17 -1.995 1.613 2.594
H18 -2.412 2.183 0.295
H19 -1.080 0.381 -1.414
H20 -1.254 -1.276 -0.838

CS(=O)(=O)[C@@H]1N[C@@H]1[SiH3]

atom x y z
C1 -1.032 2.263 0.781
S2 -0.191 1.174 -0.322
O3 1.171 1.051 0.129
O4 -0.478 1.579 -1.664
C5 -0.952 -0.383 -0.023
N6 -0.526 -1.157 1.133
C7 -0.121 -1.599 -0.230
Si8 1.687 -1.654 -0.773
H9 -2.080 2.311 0.499
H10 -0.908 1.905 1.799
H11 -0.563 3.236 0.659
H12 -2.009 -0.394 -0.256
H13 0.275 -0.690 1.554
H14 -0.706 -2.452 -0.552
H15 1.955 -0.787 -1.928
H16 2.564 -1.345 0.367
H17 1.910 -3.058 -1.174

C=C[C@@H](S/C=C\C(N)=O)C(=C)C

atom x y z
C1 -1.598 -0.913 -2.747
C2 -1.269 -0.547 -1.510
C3 -0.064 -1.063 -0.792
S4 1.080 0.331 -0.430
C5 0.197 1.129 0.845
C6 0.363 2.379 1.305
C7 1.298 3.438 0.851
N8 1.875 3.296 -0.374
O9 1.538 4.391 1.573
C10 -0.342 -1.887 0.443
C11 -1.587 -2.106 0.872
C12 0.853 -2.461 1.144
H13 -1.001 -1.627 -3.299
H14 -2.469 -0.506 -3.239
H15 -1.878 0.174 -0.977
H16 0.534 -1.665 -1.481
H17 -0.528 0.490 1.337
H18 -0.217 2.681 2.165
H19 2.413 4.078 -0.704
H20 1.521 2.636 -1.043
H21 -2.450 -1.707 0.358
H22 -1.766 -2.717 1.746
H23 0.543 -3.147 1.929
H24 1.465 -1.675 1.587
H25 1.490 -3.002 0.442

C#CCCN(C)/C=C/C(C)=O

atom x y z
C1 -2.739 -0.767 1.139
C2 -2.329 -1.406 0.204
C3 -1.780 -2.108 -0.952
C4 -0.905 -1.185 -1.810
N5 0.236 -0.649 -1.103
C6 1.279 -1.568 -0.708
C7 0.144 0.550 -0.485
C8 1.004 1.070 0.423
C9 0.744 2.410 0.947
C10 1.728 2.924 1.974
O11 -0.203 3.098 0.594
H12 -3.099 -0.202 1.964
H13 -2.591 -2.501 -1.569
H14 -1.194 -2.965 -0.616
H15 -0.550 -1.744 -2.679
H16 -1.501 -0.349 -2.169
H17 1.282 -2.417 -1.387
H18 2.247 -1.071 -0.767
H19 1.139 -1.929 0.315
H20 -0.705 1.158 -0.774
H21 1.856 0.521 0.797
H22 1.842 2.204 2.785
H23 2.706 3.052 1.512
H24 1.384 3.875 2.367

Cc1ccc([C@@H]2CC[C@@H]2CCO)cc1

atom x y z
C1 3.286 -2.880 0.670
C2 2.138 -1.911 0.711
C3 0.860 -2.296 0.308
C4 -0.213 -1.415 0.371
C5 -0.047 -0.106 0.833
C6 -1.171 0.887 0.880
C7 -2.572 0.298 1.195
C8 -2.943 0.397 -0.299
C9 -1.754 1.356 -0.505
C10 -0.951 1.235 -1.784
C11 0.031 2.371 -2.005
O12 0.945 2.535 -0.931
C13 1.232 0.272 1.247
C14 2.305 -0.612 1.185
H15 4.241 -2.357 0.648
H16 3.281 -3.525 1.550
H17 3.227 -3.522 -0.207
H18 0.701 -3.302 -0.061
H19 -1.188 -1.758 0.053
H20 -0.867 1.717 1.515
H21 -3.159 0.980 1.807
H22 -2.589 -0.690 1.654
H23 -2.789 -0.546 -0.826
H24 -3.934 0.774 -0.549
H25 -2.091 2.390 -0.388
H26 -0.420 0.277 -1.802
H27 -1.643 1.218 -2.631
H28 0.566 2.225 -2.947
H29 -0.507 3.317 -2.074
H30 1.353 1.683 -0.756
H31 1.386 1.277 1.620
H32 3.283 -0.285 1.514

C=C/C=C(/NC(C)=O)C(=O)[SiH3]

atom x y z
C1 -2.540 -0.987 -2.146
C2 -1.654 -0.136 -1.607
C3 -0.707 -0.570 -0.607
C4 0.201 0.185 0.063
N5 1.125 -0.342 0.968
C6 1.295 -1.638 1.374
C7 2.375 -1.819 2.411
O8 0.627 -2.571 0.967
C9 0.365 1.662 -0.030
O10 1.301 2.175 0.582
Si11 -0.763 2.941 -0.909
H12 -3.240 -0.665 -2.902
H13 -2.575 -2.024 -1.836
H14 -1.651 0.881 -1.971
H15 -0.708 -1.627 -0.382
H16 1.737 0.365 1.349
H17 2.859 -2.776 2.243
H18 3.114 -1.021 2.395
H19 1.910 -1.843 3.396
H20 -0.608 2.841 -2.373
H21 -2.178 2.727 -0.555
H22 -0.287 4.242 -0.426